Distorted molecules, calculated positions (Å), displacements from the relaxed shape (Å), forces (kcal/mol/Å, ±0.2) and work on the way back, half of force times distance (kcal/mol). Atoms in the order of the SMILES, hydrogens last

**COC/C=C\c1cccc(CC#N)c1**

27
positions, displacements, forces, work
C 1.854 1.545 3.369 0.000 0.000 0.000 0.5 -0.2 0.2 0.0
O 1.446 0.206 3.201 0.000 0.000 0.000 0.1 -0.2 -0.2 0.0
C 0.589 0.072 2.089 0.000 0.000 0.000 0.2 0.5 0.5 0.0
C 0.213 -1.370 1.983 0.000 0.000 0.000 -0.6 -0.3 0.0 0.0
C -0.183 -2.038 0.891 0.000 0.000 0.000 -0.2 -0.6 -1.2 0.0
C -0.369 -1.507 -0.464 0.000 0.000 0.000 7.9 -33.1 0.4 0.0
C -0.215 -2.365 -1.559 0.000 0.000 0.000 -0.8 4.3 23.6 0.0
C -0.360 -1.894 -2.856 0.000 0.000 0.000 -4.7 17.8 -20.5 0.0
C -0.671 -0.558 -3.085 0.000 0.000 0.000 5.1 -14.9 58.2 0.0
C -0.832 0.248 -1.853 0.017 -0.057 0.156 -35.4 111.6 -315.5 28.1
C -1.237 1.747 -2.264 0.000 0.000 0.000 6.1 -22.1 34.2 0.0
C -0.762 2.648 -1.214 0.000 0.000 0.000 -3.9 4.0 -4.8 0.0
N -0.386 3.329 -0.360 0.000 0.000 0.000 1.5 0.6 3.0 0.0
C -0.706 -0.173 -0.711 0.000 0.000 0.000 19.3 -60.4 209.6 0.0
H 2.486 1.579 4.252 0.000 0.000 0.000 0.0 0.1 -0.2 0.0
H 2.421 1.896 2.502 0.000 0.000 0.000 -0.1 0.1 0.0 0.0
H 0.994 2.205 3.512 0.000 0.000 0.000 -0.2 0.1 0.0 0.0
H -0.299 0.705 2.235 0.000 0.000 0.000 -0.1 0.1 0.0 0.0
H 1.088 0.423 1.177 0.000 0.000 0.000 0.1 0.2 0.1 0.0
H 0.307 -1.918 2.913 0.000 0.000 0.000 0.1 0.2 0.1 0.0
H -0.362 -3.101 0.997 0.000 0.000 0.000 0.3 0.1 -0.1 0.0
H 0.033 -3.404 -1.386 0.000 0.000 0.000 0.0 0.0 0.7 0.0
H -0.226 -2.566 -3.692 0.000 0.000 0.000 0.3 -1.5 -0.5 0.0
H -0.777 -0.192 -4.097 0.000 0.000 0.000 -1.6 7.0 6.2 0.0
H -2.322 1.845 -2.323 0.000 0.000 0.000 0.8 -2.9 0.5 0.0
H -0.832 2.082 -3.217 0.000 0.000 0.000 4.3 -9.0 1.0 0.0
H -0.878 0.500 0.117 0.000 0.000 0.000 1.0 -1.5 4.7 0.0

Sum of the work: 28.1 kcal/mol. Energy above the relaxed shape: 25.3 kcal/mol

**N#C[C@H](S)C[N+](=O)[O-]**

12
positions, displacements, forces, work
N -2.676 0.483 -1.069 0.178 -0.150 -0.080 114.8 18.0 106.2 -4.6
C -1.718 0.483 -0.254 0.198 0.094 0.104 -775.6 194.3 -486.0 92.9
C -0.810 0.150 0.240 -0.113 0.061 -0.148 694.4 -288.8 416.6 78.9
S -0.126 1.356 1.455 0.022 -0.157 0.079 4.1 78.1 -55.7 8.3
C 0.395 -0.495 -0.570 0.027 -0.085 0.009 -11.9 13.5 131.7 0.1
N 1.667 -0.893 0.232 0.095 -0.019 0.054 -56.3 2.1 13.3 2.3
O 2.659 -0.661 -0.373 -0.001 -0.070 -0.086 48.4 8.7 -19.9 -0.5
O 1.588 -1.485 1.305 0.216 0.044 0.116 -12.6 11.1 -12.6 1.8
H -0.825 -0.673 1.049 0.084 0.021 -0.066 -24.5 13.4 -18.1 0.3
H -0.189 2.507 0.368 -0.020 0.121 0.007 6.3 -51.0 57.3 2.9
H 0.616 0.174 -1.228 -0.090 -0.189 0.032 53.2 98.6 -86.5 13.1
H 0.238 -1.317 -1.086 0.223 -0.041 0.050 -40.2 -97.9 -46.5 3.6

Sum of the work: 199.2 kcal/mol. Energy above the relaxed shape: 159.9 kcal/mol

**C#CCC(=O)/C(=C/C=C)C(=C)C**

24
positions, displacements, forces, work
C 3.090 -1.925 -0.769 0.000 0.000 0.000 0.4 -1.7 -0.9 0.0
C 2.836 -0.883 -0.223 0.000 0.000 0.000 -0.7 1.7 0.9 0.0
C 2.509 0.397 0.400 0.000 0.000 0.000 -2.2 -0.5 0.4 0.0
C 1.371 1.077 -0.359 0.000 0.000 0.000 -1.7 6.6 -10.4 0.0
O 1.601 2.024 -1.079 0.000 0.000 0.000 -2.2 -3.3 2.6 0.0
C 0.000 0.500 -0.205 0.000 0.000 0.000 58.3 -44.0 99.0 0.0
C -0.973 0.670 -0.995 -0.067 -0.127 0.163 37.0 136.1 -196.0 25.9
C -2.282 0.346 -1.174 0.000 0.000 0.000 -69.8 -42.8 31.4 0.0
C -3.126 0.662 -2.167 0.000 0.000 0.000 8.3 3.9 -1.9 0.0
C -0.306 -0.338 0.984 0.000 0.000 0.000 13.2 -5.6 14.6 0.0
C -0.365 -1.669 0.905 0.000 0.000 0.000 -0.7 0.8 1.2 0.0
C -0.554 0.411 2.262 0.000 0.000 0.000 -0.7 -1.4 0.3 0.0
H 3.322 -2.846 -1.245 0.000 0.000 0.000 0.0 0.1 0.0 0.0
H 3.367 1.065 0.369 0.000 0.000 0.000 -0.3 0.1 -0.1 0.0
H 2.222 0.228 1.439 0.000 0.000 0.000 0.2 -0.1 0.0 0.0
H -0.578 1.432 -1.974 0.000 0.000 0.000 -24.2 -45.2 57.8 0.0
H -2.621 -0.267 -0.349 0.000 0.000 0.000 -17.3 -5.5 -0.6 0.0
H -4.152 0.324 -2.164 0.000 0.000 0.000 1.5 -0.3 1.6 0.0
H -2.800 1.265 -3.003 0.000 0.000 0.000 1.4 0.8 -0.5 0.0
H -0.180 -2.182 -0.028 0.000 0.000 0.000 0.6 -0.1 -0.1 0.0
H -0.584 -2.268 1.779 0.000 0.000 0.000 -1.2 -0.3 -0.3 0.0
H -1.439 1.043 2.161 0.000 0.000 0.000 0.0 0.1 0.2 0.0
H -0.703 -0.271 3.097 0.000 0.000 0.000 -0.3 0.2 0.6 0.0
H 0.277 1.078 2.499 0.000 0.000 0.000 0.4 0.3 0.1 0.0

Sum of the work: 25.9 kcal/mol. Energy above the relaxed shape: 29.2 kcal/mol

**O=CCOC(=O)OCF**

14
positions, displacements, forces, work
O 0.200 1.969 -1.542 0.000 0.000 0.000 4.7 6.0 -20.7 0.0
C 0.441 2.401 -0.447 0.000 0.000 0.000 -35.0 -5.9 -16.7 0.0
C 0.733 1.480 0.637 -0.195 -0.071 -0.065 162.8 74.6 50.2 20.2
O 1.104 0.199 0.323 0.000 0.000 0.000 -33.7 -19.7 -10.9 0.0
C -0.043 -0.464 0.170 0.000 0.000 0.000 -4.4 -31.8 -9.4 0.0
O -1.137 -0.052 0.427 0.000 0.000 0.000 2.1 -1.3 -1.7 0.0
O 0.260 -1.681 -0.309 0.000 0.000 0.000 -2.5 -0.7 0.7 0.0
C -0.840 -2.535 -0.462 0.000 0.000 0.000 -0.1 -0.7 -0.2 0.0
F -1.127 -3.121 0.735 0.000 0.000 0.000 0.1 0.1 0.0 0.0
H 0.324 3.471 -0.204 0.000 0.000 0.000 7.1 -2.0 2.9 0.0
H 1.905 1.908 1.024 0.000 0.000 0.000 -68.7 -14.9 -22.3 0.0
H 0.224 1.641 1.531 0.000 0.000 0.000 -32.4 -3.5 28.2 0.0
H -1.714 -1.982 -0.792 0.000 0.000 0.000 0.2 -0.1 0.1 0.0
H -0.525 -3.304 -1.159 0.000 0.000 0.000 0.0 -0.2 -0.2 0.0

Sum of the work: 20.2 kcal/mol. Energy above the relaxed shape: 23.6 kcal/mol

**CC(=O)O/C=C\[C@H]1C[C@H]1C(F)F**

22
positions, displacements, forces, work
C -1.212 -3.030 -0.825 -0.039 0.028 0.009 60.8 -4.0 -12.8 1.3
C 0.105 -2.587 -0.195 -0.009 0.028 0.019 12.0 -26.2 -21.3 0.6
O 1.173 -3.177 -0.303 0.001 -0.003 -0.022 -40.7 31.0 11.2 0.2
O -0.097 -1.412 0.476 -0.022 0.027 0.021 0.0 -22.6 -10.7 0.4
C 1.005 -0.879 1.042 -0.029 -0.012 0.009 37.5 -0.2 10.7 0.5
C 1.007 0.397 1.377 0.014 -0.019 -0.005 -42.6 17.1 -6.5 0.4
C -0.206 1.274 1.150 -0.012 -0.013 -0.025 9.2 0.8 23.5 0.4
C 0.040 2.761 0.878 0.043 0.025 0.036 -105.9 -40.5 -2.3 2.8
C -0.551 1.765 -0.199 0.005 -0.040 -0.001 20.2 42.1 15.2 0.8
C 0.297 1.486 -1.368 0.001 0.014 0.000 6.5 10.1 6.1 -0.1
F 0.246 2.474 -2.307 0.030 0.015 -0.003 -3.7 1.9 3.8 0.0
F -0.151 0.378 -1.953 -0.004 0.043 0.024 -10.4 -29.1 -21.9 0.9
H -1.012 -3.974 -1.296 0.012 0.034 0.039 -1.8 -8.7 -3.3 0.2
H -1.908 -3.137 -0.067 0.031 0.010 0.001 -37.1 -0.8 29.1 0.6
H -1.493 -2.325 -1.577 0.005 -0.023 -0.031 -8.5 13.1 -5.3 0.1
H 1.890 -1.511 1.170 0.008 0.009 0.002 -14.4 0.3 -2.3 0.1
H 1.821 0.828 1.885 -0.050 0.002 0.023 22.7 5.7 9.2 0.5
H -1.085 1.023 1.772 -0.034 -0.025 -0.017 15.2 5.2 -8.4 0.3
H -0.694 3.506 1.266 -0.024 0.040 -0.006 21.3 -17.9 -7.3 0.6
H 0.985 3.063 0.691 -0.030 -0.011 -0.012 64.5 20.8 -8.1 1.0
H -1.574 1.898 -0.442 0.033 0.019 -0.004 -17.6 0.2 -3.2 0.3
H 1.331 1.322 -1.125 -0.015 -0.007 -0.008 13.0 1.7 4.5 0.1

Sum of the work: 12.0 kcal/mol. Energy above the relaxed shape: 11.9 kcal/mol